Computed electron affinities of radicals (isolated molecules, 298.15 K, machine-learned potential, ±0.02 eV)

radical,anion,electron affinity (eV)
COC(=O)C([NH])C(=O)OCN(C)C,COC(=O)C([NH-])C(=O)OCN(C)C,1.636
COC(=O)[C](N)C(=O)OCN(C)C,COC(=O)[C-](N)C(=O)OCN(C)C,1.708
CC1=C[N]c2cc(C(F)(F)F)ccc21,Cc1c[n-]c2cc(C(F)(F)F)ccc12,2.768
NC(=O)c1cc([O])ncn1,NC(=O)c1cc([O-])ncn1,3.782